Bonds broken and formed, calculated (gas phase, 298.15 K, bond dissociation enthalpies in kcal/mol, from a machine-learned potential, ±0.6 kcal/mol)

NC(=O)C1CCCC(Cl)O1 + F → NC(=O)C1CCCC(F)O1 + Cl
Broken: C-Cl in NC(=O)C1CCCC(Cl)O1 84.9, F-H in F 136.3
Formed: C-F in NC(=O)C1CCCC(F)O1 118.3, Cl-H in Cl 103.0
ΔH = 221.2 - 221.3 = -0.1 kcal/mol

NC(=O)C1CCCC(c2ccccc2)O1 + CCl → CNC(=O)C1CCCC(c2ccccc2)O1 + Cl
Broken: N-H in NC(=O)C1CCCC(c2ccccc2)O1 116.0, C-Cl in CCl 83.6
Formed: N-C in CNC(=O)C1CCCC(c2ccccc2)O1 98.9, H-Cl in Cl 103.0
ΔH = 199.6 - 201.9 = -2.3 kcal/mol